Calculated enthalpies of isomers (gas phase, 298.15 K):

C15H10N6OS (±4 kJ/mol):

isomer: ΔH relative to the lowest isomer listed (kJ/mol)
CSc1ccccc1/N=C/c1cnc(C#Cc2nnno2)cn1: 35.1
CO[C@H](CC#Cc1nnc2cccc(C#N)c2n1)c1csnn1: 0.0

C9H14N2O4S (±1.1 kJ/mol):

COC(=O)[C@H]1[C@@H](NN)[C@]1(C)C#CS(C)(=O)=O: 11.3
COC(=O)[C@H]1[C@H](NN)[C@@]1(C)C#CS(C)(=O)=O: 3.1
COC(=O)[C@H]1[C@@H](NN)[C@@]1(C)C#CS(C)(=O)=O: 0.0
COC(=O)[C@H]1[C@H](NN)[C@]1(C)C#CS(C)(=O)=O: 4.8